# Electron affinities of radicals, calculated (isolated molecules, 298.15 K, from a machine-learned potential, ±2 kJ/mol)

| radical | anion | electron affinity (kJ/mol) |
| --- | --- | --- |
| C[N]C(=O)NCN(C)C | C[N-]C(=O)NCN(C)C | 232.6 |
| CNC(=O)[N]CN(C)C | CNC(=O)[N-]CN(C)C | 242.4 |